# Conformers of CC(C)CC(=S)OCN, computed (gas phase, atoms numbered as in the SMILES, hydrogens last, ±0.1 kcal/mol)

conformer,shape,relative energy (kcal/mol)
1,C1-C2-C4-C5 -59°; C2-C4-C5-S6 -73°; C4-C5-O7-C8 -179°; C5-O7-C8-N9 76°; O7-C8-N9-H21 -67°,0.00
2,C1-C2-C4-C5 59°; C2-C4-C5-S6 -117°; C4-C5-O7-C8 -179°; C5-O7-C8-N9 76°; O7-C8-N9-H21 -67°,0.09
3,C1-C2-C4-C5 -60°; C2-C4-C5-S6 -71°; C4-C5-O7-C8 -177°; C5-O7-C8-N9 -76°; O7-C8-N9-H21 -58°,0.14
4,C1-C2-C4-C5 -61°; C2-C4-C5-S6 -94°; C4-C5-O7-C8 -179°; C5-O7-C8-N9 75°; O7-C8-N9-H21 -67°,1.34
5,C1-C2-C4-C5 -177°; C2-C4-C5-S6 -116°; C4-C5-O7-C8 -179°; C5-O7-C8-N9 -179°; O7-C8-N9-H21 -62°,1.37